Electron affinities of radicals (computed, isolated molecules, 298.15 K, from a machine-learned potential, ±3 kJ/mol)

radical	anion	electron affinity (kJ/mol)
NCC1CC(CNc2nsc3nnc(NN)nc23)S[N]1	NCC1CC(CNc2nsc3nnc(NN)nc23)S[N-]1	157
[NH]CC1CC(CNc2nsc3nnc(NN)nc23)SN1	[NH-]CC1CC(CNc2nsc3nnc(NN)nc23)SN1	173
[NH]Nc1nnc2snc(NCC3CC(CN)NS3)c2n1	[NH-]Nc1nnc2snc(NCC3CC(CN)NS3)c2n1	194
NCC1CC(CNc2nsc3nnc([N]N)nc23)SN1	NCC1CC(CNc2nsc3nnc([N-]N)nc23)SN1	241
NCC1CC(C[N]c2nsc3nnc(NN)nc23)SN1	NCC1CC(C[N-]c2nsc3nnc(NN)nc23)SN1	287